Bonds broken and formed (computed, gas phase, 298.15 K, bond dissociation enthalpies in kJ/mol, ±2 kJ/mol)

CSC(N)CCC(C)=O + hydrogen peroxide, OO -> CSC(O)CCC(C)=O + hydroxylamine, NO; broken C-N in CSC(N)CCC(C)=O 343, O-O in hydrogen peroxide, OO 210; formed C-O in CSC(O)CCC(C)=O 384, N-O in hydroxylamine, NO 266; ΔH 553 - 650 = -97 kJ/mol

C[Si](C)(C)C(N)CB(O)O + hydrogen fluoride, F -> NF + C[Si](C)(C)CCB(O)O; broken N-C in C[Si](C)(C)C(N)CB(O)O 349, F-H in hydrogen fluoride, F 570; formed N-F in NF 292, C-H in C[Si](C)(C)CCB(O)O 400; ΔH 919 - 692 = 227 kJ/mol

C[Si](C)(C)CC(N)CC(=O)O + bromine, BrBr -> O=C(O)CBr + C[Si](C)(C)CC(N)Br; broken C-C in C[Si](C)(C)CC(N)CC(=O)O 334, Br-Br in bromine, BrBr 192; formed C-Br in O=C(O)CBr 260, C-Br in C[Si](C)(C)CC(N)Br 290; ΔH 526 - 550 = -24 kJ/mol

Cc1ccc(C(N)C[N+](=O)[O-])cc1 + methane, C -> nitromethane, C[N+](=O)[O-] + Cc1ccc(C(C)N)cc1; broken N-C in Cc1ccc(C(N)C[N+](=O)[O-])cc1 263, C-H in methane, C 438; formed N-C in nitromethane, C[N+](=O)[O-] 253, C-H in Cc1ccc(C(C)N)cc1 428; ΔH 701 - 681 = 20 kJ/mol

Cc1ccc(C(N)C[SiH3])cc1 + hydrogen sulfide, S -> NS + Cc1ccc(CC[SiH3])cc1; broken N-C in Cc1ccc(C(N)C[SiH3])cc1 304, S-H in hydrogen sulfide, S 380; formed N-S in NS 279, C-H in Cc1ccc(CC[SiH3])cc1 357; ΔH 684 - 636 = 48 kJ/mol

N#CC(N)CBr + hydrogen fluoride, F -> N#CC(F)CBr + ammonia, N; broken C-N in N#CC(N)CBr 326, F-H in hydrogen fluoride, F 570; formed C-F in N#CC(F)CBr 413, N-H in ammonia, N 449; ΔH 896 - 862 = 34 kJ/mol